Bonds broken and formed, calculated (isolated molecules, 298.15 K, bond dissociation enthalpies in kcal/mol, ±0.5 kcal/mol)

C=CC(=O)CCCO + Cl (hydrogen chloride) → OCCCl + C=CC(C)=O
Broken: C-C in C=CC(=O)CCCO 85.5, Cl-H in Cl (hydrogen chloride) 103.0
Formed: C-Cl in OCCCl 86.0, C-H in C=CC(C)=O 96.8
ΔH = 188.5 - 182.8 = 5.7 kcal/mol

C#Cc1nc(N)c[nH]1 + ClCl (chlorine) → Cl (hydrogen chloride) + C#Cc1nc(N)c(Cl)[nH]1
Broken: H-C in C#Cc1nc(N)c[nH]1 111.1, Cl-Cl in ClCl (chlorine) 57.8
Formed: H-Cl in Cl (hydrogen chloride) 103.0, C-Cl in C#Cc1nc(N)c(Cl)[nH]1 92.3
ΔH = 168.9 - 195.3 = -26.4 kcal/mol

CCC#CCN + C (methane) → CC#CCC + CN (methylamine)
Broken: C-C in CCC#CCN 116.1, C-H in C (methane) 104.7
Formed: C-C in CC#CCC 125.0, C-H in CN (methylamine) 92.7
ΔH = 220.8 - 217.7 = 3.1 kcal/mol

CCC(=O)c1nnon1 + [H][H] (hydrogen) → CC (ethane) + O=Cc1nnon1
Broken: C-C in CCC(=O)c1nnon1 88.9, H-H in [H][H] (hydrogen) 104.1
Formed: C-H in CC (ethane) 101.0, C-H in O=Cc1nnon1 92.8
ΔH = 193.0 - 193.8 = -0.8 kcal/mol